# Proton affinities, calculated (isolated molecules, 298.15 K, machine-learned potential, ±0.02 eV)

## O=C(Cc1cccs1)OCc1ccccc1

ion formed,atom,proton affinity (eV)
[OH+]=C(Cc1cccs1)OCc1ccccc1,O,9.011
O=C(Cc1cccs1)[OH+]Cc1ccccc1,O,8.331

## COC(=O)c1nc(Cl)co1

ion formed,atom,proton affinity (eV)
COC(=O)c1[nH+]c(Cl)co1,N,8.940
COC(=[OH+])c1nc(Cl)co1,O,8.533
C[OH+]C(=O)c1nc(Cl)co1,O,7.711